Calculated effects of one substituent (gas phase, 298.15 K, ±2 kJ/mol):

**Bond dissociation enthalpy**

| substituent | molecule | product | bond dissociation enthalpy (kJ/mol) |
| --- | --- | --- | --- |
| 2-furyl | CN(Cc1ccco1)C(=O)CC1CO1 | C[N]C(=O)CC1CO1 + [CH2]c1ccco1 | 313.3 |
| 2-thienyl | CN(Cc1cccs1)C(=O)CC1CO1 | C[N]C(=O)CC1CO1 + [CH2]c1cccs1 | 316.9 |
| cyano | CN(CC#N)C(=O)CC1CO1 | C[N]C(=O)CC1CO1 + [CH2]C#N | 336.3 |
| H | CN(C)C(=O)CC1CO1 | [CH3] + C[N]C(=O)CC1CO1 | 372.7 |
| chloromethyl | CN(CCCl)C(=O)CC1CO1 | C[N]C(=O)CC1CO1 + [CH2]CCl | 377.8 |
| isopropyl | CC(C)CN(C)C(=O)CC1CO1 | [CH2]C(C)C + C[N]C(=O)CC1CO1 | 380.8 |

**Deprotonation enthalpy**

| substituent | molecule | product | deprotonation enthalpy (kJ/mol) |
| --- | --- | --- | --- |
| nitro | CC(F)[N+](=O)[O-] | C[C-](F)[N+](=O)[O-] | 1495.2 |
| formyl | CC(F)C=O | C[C-](F)C=O | 1520.7 |
| acetyl | CC(=O)C(C)F | CC(=O)[C-](C)F | 1536.2 |
| carboxy | CC(F)C(=O)O | C[C-](F)C(=O)O | 1543.6 |
| methylsulfonyl | CC(F)S(C)(=O)=O | C[C-](F)S(C)(=O)=O | 1547.6 |
| methoxycarbonyl | COC(=O)C(C)F | COC(=O)[C-](C)F | 1558.4 |
| cyano | CC(F)C#N | C[C-](F)C#N | 1561.4 |
| carbamoyl | CC(F)C(N)=O | C[C-](F)C(N)=O | 1578.2 |